Conformers, calculated (isolated molecules, atoms numbered as in the SMILES, hydrogens last, ±0.4 kJ/mol):

CS(=O)(=O)C/C=N/CC#N:

conformer	shape	relative energy (kJ/mol)
1	C1-S2-C5-C6 67°; S2-C5-C6-N7 -106°; C6-N7-C8-C9 -115°	0.0
2	C1-S2-C5-C6 73°; S2-C5-C6-N7 -103°; C6-N7-C8-C9 122°	2.3
3	C1-S2-C5-C6 180°; S2-C5-C6-N7 124°; C6-N7-C8-C9 -121°	8.4

CS(=O)(=O)C/C=N/CCN:

conformer	shape	relative energy (kJ/mol)
1	C1-S2-C5-C6 63°; S2-C5-C6-N7 -108°; C6-N7-C8-C9 -114°; N7-C8-C9-N10 65°; C8-C9-N10-H21 -176°	0.0
2	C1-S2-C5-C6 -77°; S2-C5-C6-N7 86°; C6-N7-C8-C9 102°; N7-C8-C9-N10 -68°; C8-C9-N10-H21 56°	2.0
3	C1-S2-C5-C6 -70°; S2-C5-C6-N7 101°; C6-N7-C8-C9 121°; N7-C8-C9-N10 61°; C8-C9-N10-H21 69°	6.9
4	C1-S2-C5-C6 -172°; S2-C5-C6-N7 109°; C6-N7-C8-C9 105°; N7-C8-C9-N10 -64°; C8-C9-N10-H21 -168°	6.9
5	C1-S2-C5-C6 -69°; S2-C5-C6-N7 103°; C6-N7-C8-C9 116°; N7-C8-C9-N10 175°; C8-C9-N10-H21 59°	9.5

CS(=O)(=O)C/C=N/CCO:

conformer	shape	relative energy (kJ/mol)
1	C1-S2-C5-C6 -80°; S2-C5-C6-N7 72°; C6-N7-C8-C9 94°; N7-C8-C9-O10 -68°; C8-C9-O10-H21 77°; hydrogen bond O10-H···O3 2.06 Å	0.0
2	C1-S2-C5-C6 65°; S2-C5-C6-N7 96°; C6-N7-C8-C9 98°; N7-C8-C9-O10 -61°; C8-C9-O10-H21 82°; hydrogen bond O10-H···O4 2.04 Å	3.0
3	C1-S2-C5-C6 65°; S2-C5-C6-N7 -108°; C6-N7-C8-C9 -110°; N7-C8-C9-O10 61°; C8-C9-O10-H21 67°	5.1
4	C1-S2-C5-C6 -167°; S2-C5-C6-N7 106°; C6-N7-C8-C9 100°; N7-C8-C9-O10 -66°; C8-C9-O10-H21 76°; hydrogen bond O10-H···O3 2.13 Å	6.0
5	C1-S2-C5-C6 -70°; S2-C5-C6-N7 106°; C6-N7-C8-C9 -132°; N7-C8-C9-O10 -59°; C8-C9-O10-H21 49°	7.4

CS(=O)(=O)C/C=N\CCO:

conformer	shape	relative energy (kJ/mol)
1	C1-S2-C5-C6 168°; S2-C5-C6-N7 -124°; C6-N7-C8-C9 90°; N7-C8-C9-O10 -77°; C8-C9-O10-H21 83°; hydrogen bond O10-H···O4 1.97 Å	0.0
2	C1-S2-C5-C6 -64°; S2-C5-C6-N7 114°; C6-N7-C8-C9 -176°; N7-C8-C9-O10 58°; C8-C9-O10-H21 -57°	6.0
3	C1-S2-C5-C6 -66°; S2-C5-C6-N7 141°; C6-N7-C8-C9 -102°; N7-C8-C9-O10 70°; C8-C9-O10-H21 -175°	6.4
4	C1-S2-C5-C6 -65°; S2-C5-C6-N7 115°; C6-N7-C8-C9 -171°; N7-C8-C9-O10 -58°; C8-C9-O10-H21 53°	7.1
5	C1-S2-C5-C6 -58°; S2-C5-C6-N7 -93°; C6-N7-C8-C9 177°; N7-C8-C9-O10 57°; C8-C9-O10-H21 -54°	7.5

CS(=O)(=O)C/C=N\CCc1ccccc1:

conformer	shape	relative energy (kJ/mol)
1	C1-S2-C5-C6 -68°; S2-C5-C6-N7 119°; C6-N7-C8-C9 -138°; N7-C8-C9-C10 67°; C8-C9-C10-C11 -87°	0.0
2	C1-S2-C5-C6 -64°; S2-C5-C6-N7 112°; C6-N7-C8-C9 99°; N7-C8-C9-C10 -70°; C8-C9-C10-C11 -84°	2.3
3	C1-S2-C5-C6 54°; S2-C5-C6-N7 89°; C6-N7-C8-C9 102°; N7-C8-C9-C10 -71°; C8-C9-C10-C11 91°	4.2
4	C1-S2-C5-C6 174°; S2-C5-C6-N7 117°; C6-N7-C8-C9 98°; N7-C8-C9-C10 -70°; C8-C9-C10-C11 91°	6.6

CS(=O)(=O)C/C=N/CF:

conformer	shape	relative energy (kJ/mol)
1	C1-S2-C5-C6 -69°; S2-C5-C6-N7 107°; C6-N7-C8-F9 0°	0.0
2	C1-S2-C5-C6 179°; S2-C5-C6-N7 -121°; C6-N7-C8-F9 2°	7.6
3	C1-S2-C5-C6 69°; S2-C5-C6-N7 116°; C6-N7-C8-F9 -1°	8.5